A relaxed molecule, calculated positions (Å). Atoms in the order of the SMILES, hydrogens last

C1: at (3.84, 1.19, -2.50)
C2: at (2.44, 1.37, -2.85)
C3: at (1.28, 1.52, -3.15)
C4: at (-0.11, 1.69, -3.48)
C5: at (-0.91, 2.77, -2.79)
C6: at (-1.19, 1.32, -2.45)
C7: at (-0.78, 0.79, -1.15)
C8: at (-1.48, -0.13, -0.48)
C9: at (-1.13, -0.71, 0.82)
C10: at (-2.03, -1.58, 1.45)
C11: at (-1.75, -2.15, 2.68)
C12: at (-0.54, -1.86, 3.31)
C13: at (-0.24, -2.51, 4.62)
F14: at (-0.01, -3.83, 4.49)
F15: at (0.84, -1.99, 5.21)
F16: at (-1.26, -2.39, 5.48)
C17: at (0.38, -1.01, 2.70)
C18: at (0.08, -0.44, 1.47)
H19: at (4.19, 2.02, -1.88)
H20: at (3.99, 0.27, -1.95)
H21: at (4.46, 1.16, -3.40)
H22: at (-0.38, 1.48, -4.50)
H23: at (-0.39, 3.35, -2.04)
H24: at (-1.65, 3.30, -3.37)
H25: at (-2.09, 0.90, -2.87)
H26: at (0.14, 1.19, -0.74)
H27: at (-2.41, -0.50, -0.91)
H28: at (-2.97, -1.80, 0.96)
H29: at (-2.46, -2.81, 3.15)
H30: at (1.32, -0.80, 3.19)
H31: at (0.81, 0.21, 1.01)

Bonds of each atom but hydrogen, with their lengths:
C1: C2 1.45, H19 1.09, H20 1.08, H21 1.09
C2: C1 1.45, C3 1.21
C3: C2 1.21, C4 1.44
C4: C3 1.44, C5 1.51, C6 1.54, H22 1.08
C5: C4 1.51, C6 1.52, H23 1.08, H24 1.08
C6: C4 1.54, C5 1.52, C7 1.46, H25 1.08
C7: C6 1.46, C8 1.34, H26 1.08
C8: C7 1.34, C9 1.47, H27 1.09
C9: C8 1.47, C10 1.40, C18 1.40
C10: C9 1.40, C11 1.38, H28 1.08
C11: C10 1.38, C12 1.39, H29 1.08
C12: C11 1.39, C13 1.49, C17 1.39
C13: C12 1.49, F14 1.35, F15 1.34, F16 1.34
F14: C13 1.35
F15: C13 1.34
F16: C13 1.34
C17: C12 1.39, C18 1.39, H30 1.08
C18: C9 1.40, C17 1.39, H31 1.08

Double bond: C7=C8
Triple bond: C2#C3
Aromatic bonds: C9:C10, C9:C18, C10:C11, C11:C12, C12:C17, C17:C18

C7=C8 E: C6 and C9 on opposite sides

SMILES: CC#C[C@@H]1C[C@@H]1/C=C/c1ccc(C(F)(F)F)cc1